## Bond dissociation enthalpy by substituent (computed, gas phase, 298.15 K, ±0.6 kcal/mol)

| substituent | molecule | product | bond dissociation enthalpy (kcal/mol) |
| --- | --- | --- | --- |
| nitro | C#Cc1cccc(S(=O)(=O)NC[N+](=O)[O-])c1 | C#Cc1c[c]ccc1 + O=[N+]([O-])CN[S](=O)=O | 86.5 |
| dimethylamino | C#Cc1cccc(S(=O)(=O)NCN(C)C)c1 | C#Cc1c[c]ccc1 + CN(C)CN[S](=O)=O | 84.5 |
| chloro | C#Cc1cccc(S(=O)(=O)NCCl)c1 | C#Cc1c[c]ccc1 + O=[S](=O)NCCl | 85.3 |
| methoxycarbonyl | C#Cc1cccc(S(=O)(=O)NCC(=O)OC)c1 | C#Cc1c[c]ccc1 + COC(=O)CN[S](=O)=O | 85.5 |
| tert-butyl | C#Cc1cccc(S(=O)(=O)NCC(C)(C)C)c1 | C#Cc1c[c]ccc1 + CC(C)(C)CN[S](=O)=O | 84.8 |
| fluoro | C#Cc1cccc(S(=O)(=O)NCF)c1 | C#Cc1c[c]ccc1 + O=[S](=O)NCF | 85.4 |
| hydroxy | C#Cc1cccc(S(=O)(=O)NCO)c1 | C#Cc1c[c]ccc1 + O=[S](=O)NCO | 86.6 |
| ethyl | C#Cc1cccc(S(=O)(=O)NCCC)c1 | C#Cc1c[c]ccc1 + CCCN[S](=O)=O | 84.8 |
| carboxy | C#Cc1cccc(S(=O)(=O)NCC(=O)O)c1 | C#Cc1c[c]ccc1 + O=C(O)CN[S](=O)=O | 84.0 |
| methylthio | C#Cc1cccc(S(=O)(=O)NCSC)c1 | C#Cc1c[c]ccc1 + CSCN[S](=O)=O | 85.0 |
| ethynyl | C#CCNS(=O)(=O)c1cccc(C#C)c1 | C#CCN[S](=O)=O + C#Cc1c[c]ccc1 | 85.0 |
| vinyl | C#Cc1cccc(S(=O)(=O)NCC=C)c1 | C#Cc1c[c]ccc1 + C=CCN[S](=O)=O | 84.8 |

| substituent | molecule | product | bond dissociation enthalpy (kcal/mol) |
| --- | --- | --- | --- |
| tert-butyl | CC(C)(C)COc1cccc(-c2ccccc2)c1 | CC(C)(C)COc1c[c]cc(-c2ccccc2)c1 + [H] | 112.5 |
| methylthio | CSCOc1cccc(-c2ccccc2)c1 | CSCOc1c[c]cc(-c2ccccc2)c1 + [H] | 112.6 |
| aminomethyl | NCCOc1cccc(-c2ccccc2)c1 | NCCOc1c[c]cc(-c2ccccc2)c1 + [H] | 112.4 |
| cyano | N#CCOc1cccc(-c2ccccc2)c1 | N#CCOc1c[c]cc(-c2ccccc2)c1 + [H] | 112.9 |
| acetoxy | CC(=O)OCOc1cccc(-c2ccccc2)c1 | CC(=O)OCOc1c[c]cc(-c2ccccc2)c1 + [H] | 112.6 |
| formyl | O=CCOc1cccc(-c2ccccc2)c1 | O=CCOc1c[c]cc(-c2ccccc2)c1 + [H] | 112.7 |
| acetamido | CC(=O)NCOc1cccc(-c2ccccc2)c1 | CC(=O)NCOc1c[c]cc(-c2ccccc2)c1 + [H] | 112.6 |
| chloro | ClCOc1cccc(-c2ccccc2)c1 | ClCOc1c[c]cc(-c2ccccc2)c1 + [H] | 112.9 |
| ethynyl | C#CCOc1cccc(-c2ccccc2)c1 | C#CCOc1c[c]cc(-c2ccccc2)c1 + [H] | 112.7 |
| fluoro | FCOc1cccc(-c2ccccc2)c1 | FCOc1c[c]cc(-c2ccccc2)c1 + [H] | 112.8 |
| isopropyl | CC(C)COc1cccc(-c2ccccc2)c1 | CC(C)COc1c[c]cc(-c2ccccc2)c1 + [H] | 112.5 |
| trifluoromethyl | FC(F)(F)COc1cccc(-c2ccccc2)c1 | FC(F)(F)COc1c[c]cc(-c2ccccc2)c1 + [H] | 112.8 |

| substituent | molecule | product | bond dissociation enthalpy (kcal/mol) |
| --- | --- | --- | --- |
| H | CC#CCCO | [CH3] + [C]#CCCO | 125.2 |
| formyl | O=CCC#CCCO | [CH2]C=O + [C]#CCCO | 117.3 |
| dimethylamino | CN(C)CC#CCCO | [CH2]N(C)C + [C]#CCCO | 115.7 |
| methylthio | CSCC#CCCO | [CH2]SC + [C]#CCCO | 116.3 |
| vinyl | C=CCC#CCCO | [CH2]C=C + [C]#CCCO | 109.7 |
| hydroxymethyl | OCCC#CCCO | [CH2]CO + [C]#CCCO | 125.2 |
| phenyl | OCCC#CCc1ccccc1 | [C]#CCCO + [CH2]c1ccccc1 | 111.5 |
| amino | NCC#CCCO | [CH2]N + [C]#CCCO | 116.2 |
| tert-butyl | CC(C)(C)CC#CCCO | [CH2]C(C)(C)C + [C]#CCCO | 126.0 |
| ethyl | CCCC#CCCO | [CH2]CC + [C]#CCCO | 124.6 |
| fluoro | OCCC#CCF | [C]#CCCO + [CH2]F | 122.8 |
| methylsulfonyl | CS(=O)(=O)CC#CCCO | [CH2]S(C)(=O)=O + [C]#CCCO | 128.0 |